Vibrations, computed (isolated molecules, harmonic)

FC(F)[C@H]1C[C@@H]1/C=C/Br, C6H7BrF2:

Harmonic vibrations (cm^-1): 54, 71, 93, 137, 166, 230, 286, 369, 437, 510, 531, 687, 752, 787, 810, 875, 932, 962, 996, 1024, 1080, 1098, 1106, 1128, 1148, 1186, 1233, 1238, 1317, 1347, 1388, 1412, 1456, 1514, 1669, 3096, 3158, 3166, 3173, 3185, 3223, 3251
Zero-point energy: 74.7 kcal/mol
Entropy at 298.15 K (vibrations below 60 cm^-1 counted as 60): 414.2 J/(mol K)
Rotational constants (GHz): 3.870, 0.319, 0.305

FC(F)[C@H]1C[C@@H]1/C=C/C(F)(F)F, C7H7F5:

Harmonic vibrations (cm^-1): 25, 58, 72, 98, 111, 165, 202, 270, 322, 402, 441, 442, 516, 530, 566, 586, 682, 701, 806, 834, 869, 888, 939, 994, 1000, 1026, 1082, 1097, 1106, 1129, 1147, 1172, 1176, 1187, 1237, 1307, 1335, 1353, 1354, 1389, 1412, 1458, 1516, 1736, 3098, 3159, 3171, 3179, 3185, 3200, 3252
Zero-point energy: 84.3 kcal/mol
Entropy at 298.15 K (vibrations below 60 cm^-1 counted as 60): 450.1 J/(mol K)
Rotational constants (GHz): 2.355, 0.327, 0.314

FC(F)[C@H]1C[C@@H]1/C=C\C(F)(F)F, C7H7F5:

Harmonic vibrations (cm^-1): 25, 33, 65, 92, 123, 190, 244, 297, 313, 360, 452, 488, 516, 531, 575, 611, 687, 728, 740, 803, 828, 898, 924, 988, 994, 1025, 1074, 1089, 1111, 1123, 1138, 1178, 1186, 1221, 1233, 1265, 1297, 1337, 1386, 1411, 1440, 1474, 1514, 1717, 3095, 3151, 3154, 3181, 3216, 3222, 3252
Zero-point energy: 84.3 kcal/mol
Entropy at 298.15 K (vibrations below 60 cm^-1 counted as 60): 446.3 J/(mol K)
Rotational constants (GHz): 1.689, 0.462, 0.432

FC(F)[C@H]1C[C@H]1/C=C/Cl, C6H7ClF2:

Harmonic vibrations (cm^-1): 51, 60, 119, 170, 190, 253, 311, 398, 420, 500, 586, 602, 804, 831, 840, 870, 906, 962, 987, 1057, 1075, 1098, 1117, 1129, 1143, 1204, 1230, 1262, 1318, 1344, 1385, 1409, 1476, 1512, 1677, 3104, 3151, 3158, 3173, 3191, 3216, 3244
Zero-point energy: 75.1 kcal/mol
Entropy at 298.15 K (vibrations below 60 cm^-1 counted as 60): 402.4 J/(mol K)
Rotational constants (GHz): 2.312, 0.643, 0.574

FC(F)[C@H]1C[C@H]1/C=C\Cl, C6H7ClF2:

Harmonic vibrations (cm^-1): 29, 59, 129, 154, 229, 260, 325, 424, 494, 580, 606, 662, 741, 756, 826, 866, 914, 950, 958, 1047, 1056, 1078, 1116, 1135, 1158, 1184, 1232, 1268, 1332, 1379, 1410, 1421, 1449, 1505, 1680, 3097, 3160, 3183, 3190, 3198, 3233, 3254
Zero-point energy: 75.4 kcal/mol
Entropy at 298.15 K (vibrations below 60 cm^-1 counted as 60): 397.7 J/(mol K)
Rotational constants (GHz): 3.165, 0.592, 0.571